## Computed tautomeric equilibria (gas phase, 298.15 K, machine-learned potential, ±1.7 kJ/mol)

tautomer A: tautomer B, ΔH (A to B) (kJ/mol), ΔG (A to B) (kJ/mol)
CC=CCC(=O)N=[N+]=[N-]: CC=CC=C(O)N=[N+]=[N-], 64.0, 64.3
CC=CCC(=O)N=[N+]=[N-]: C=CC=CC(O)=N[NH+]=[N-], 206.0, 206.6